**Tautomeric equilibria (calculated, isolated molecules, 298.15 K, machine-learned potential, ±0.5 kcal/mol)**

tautomer A: tautomer B, ΔH (A to B) (kcal/mol), ΔG (A to B) (kcal/mol), B at equilibrium (%)
CCC1C=C(O)N(C=O)CC1: CCC1CCN(C=O)C(=O)C1, -15.9, -16.6, >99
CCC1C=C(O)N(CC)CC1: CCC1CCN(CC)C(=O)C1, -24.2, -24.5, >99
CCC1C=C(O)N(Cc2ccccc2)CC1: CCC1CCN(Cc2ccccc2)C(=O)C1, -24.6, -24.8, >99
CCC1C=C(O)N(Cl)CC1: CCC1CCN(Cl)C(=O)C1, -17.8, -18.1, >99
CCC1C=C(O)N(F)CC1: CCC1CCN(F)C(=O)C1, -14.8, -14.7, >99
CCC1C=C(O)N(N)CC1: CCC1CCN(N)C(=O)C1, -21.8, -22.9, >99
C=C(O)ON1CCC(CC)CC1=O: CCC1CCN(OC(C)=O)C(=O)C1, -23.2, -24.2, >99
CCC1C=C(O)N(OC(C)=O)CC1: CCC1CCN(OC(C)=O)C(=O)C1, -17.8, -18.1, >99
C=C(O)ON1CCC(CC)C=C1O: CCC1CCN(OC(C)=O)C(=O)C1, -43.4, -43.9, >99
CCC1C=C(O)N(SC)CC1: CCC1CCN(SC)C(=O)C1, -19.0, -19.4, >99
CCC1C=C(O)N([N+](=O)[O-])CC1: CCC1CCN([N+](=O)[O-])C(=O)C1, -13.0, -13.5, >99
CCN1CCC(=C(O)OC)C=C1O: CCN1CCC(C(=O)OC)CC1=O, -46.2, -46.1, >99
CCN1CCC(C(=O)OC)C=C1O: CCN1CCC(C(=O)OC)CC1=O, -22.6, -23.0, >99
CCN1CCC(=C(O)OC)CC1=O: CCN1CCC(C(=O)OC)CC1=O, -27.1, -26.7, >99
CCN1CCC(C(C)(C)C)C=C1O: CCN1CCC(C(C)(C)C)CC1=O, -23.9, -24.1, >99
CCN1CCC(=C(N)O)CC1=O: CCN1CCC(C(N)=O)CC1=O, -23.3, -22.9, >99
CCN1CCC(C(=N)O)CC1=O: CCN1CCC(C(N)=O)CC1=O, -12.4, -12.1, >99
CCN1CCC(=C(N)O)C=C1O: CCN1CCC(C(N)=O)CC1=O, -42.7, -42.6, >99
CCN1CCC(C(=N)O)C=C1O: CCN1CCC(C(N)=O)CC1=O, -33.2, -33.4, >99